## Effects of one substituent, computed (gas phase, 298.15 K, ±0.5 kcal/mol)

### Bond dissociation enthalpy

| substituent | molecule | product | bond dissociation enthalpy (kcal/mol) |
| --- | --- | --- | --- |
| dimethylamino | CC(=O)COCN(C)C | CC(=O)[CH]OCN(C)C + [H] | 83.5 |
| acetoxy | CC(=O)COCOC(C)=O | CC(=O)[CH]OCOC(C)=O + [H] | 87.2 |
| nitro | CC(=O)COC[N+](=O)[O-] | CC(=O)[CH]OC[N+](=O)[O-] + [H] | 87.5 |
| phenyl | CC(=O)COCc1ccccc1 | CC(=O)[CH]OCc1ccccc1 + [H] | 84.5 |
| bromo | CC(=O)COCBr | CC(=O)[CH]OCBr + [H] | 87.4 |
| methylsulfinyl | CC(=O)COCS(C)=O | CC(=O)[CH]OCS(C)=O + [H] | 87.3 |
| trifluoromethyl | CC(=O)COCC(F)(F)F | CC(=O)[CH]OCC(F)(F)F + [H] | 86.5 |
| methylthio | CSCOCC(C)=O | CSCO[CH]C(C)=O + [H] | 85.2 |
| fluoro | CC(=O)COCF | CC(=O)[CH]OCF + [H] | 87.0 |
| methyl | CCOCC(C)=O | CCO[CH]C(C)=O + [H] | 84.0 |
| chloro | CC(=O)COCCl | CC(=O)[CH]OCCl + [H] | 87.1 |
| acetyl | CC(=O)COCC(C)=O | CC(=O)[CH]OCC(C)=O + [H] | 83.2 |

### Deprotonation enthalpy

| substituent | molecule | product | deprotonation enthalpy (kcal/mol) |
| --- | --- | --- | --- |
| acetyl | CC(=O)CNC(=O)NCC(C)C | CC(=O)CNC(=O)[N-]CC(C)C | 353.5 |
| methyl | CCNC(=O)NCC(C)C | CCNC(=O)[N-]CC(C)C | 359.4 |
| benzyl | CC(C)CNC(=O)NCCc1ccccc1 | CC(C)C[N-]C(=O)NCCc1ccccc1 | 356.3 |
| cyclopropyl | CC(C)CNC(=O)NCC1CC1 | CC(C)C[N-]C(=O)NCC1CC1 | 358.7 |
| nitro | CC(C)CNC(=O)NC[N+](=O)[O-] | CC(C)C[N-]C(=O)NC[N+](=O)[O-] | 347.6 |
| acetamido | CC(=O)NCNC(=O)NCC(C)C | CC(=O)NCNC(=O)[N-]CC(C)C | 352.2 |
| tert-butyl | CC(C)CNC(=O)NCC(C)(C)C | CC(C)C[N-]C(=O)NCC(C)(C)C | 358.4 |
| methylsulfonyl | CC(C)CNC(=O)NCS(C)(=O)=O | CC(C)C[N-]C(=O)NCS(C)(=O)=O | 344.8 |
| ethyl | CCCNC(=O)NCC(C)C | CCCNC(=O)[N-]CC(C)C | 359.5 |
| methylthio | CSCNC(=O)NCC(C)C | CSCNC(=O)[N-]CC(C)C | 353.3 |
| methoxy | COCNC(=O)NCC(C)C | COCNC(=O)[N-]CC(C)C | 354.9 |
| fluoro | CC(C)CNC(=O)NCF | CC(C)C[N-]C(=O)NCF | 353.1 |

| substituent | molecule | product | deprotonation enthalpy (kcal/mol) |
| --- | --- | --- | --- |
| propynyl | C=CCNC(C#CC)C(=O)O | C=CCN[C-](C#CC)C(=O)O | 352.6 |
| H | C=CCNCC(=O)O | C=CCN[CH-]C(=O)O | 365.9 |
| acetamido | C=CCNC(NC(C)=O)C(=O)O | C=CCN[C-](NC(C)=O)C(=O)O | 359.7 |
| 4-pyridyl | C=CCNC(C(=O)O)c1ccncc1 | C=CCN[C-](C(=O)O)c1ccncc1 | 340.8 |
| dimethylamino | C=CCNC(C(=O)O)N(C)C | C=CCN[C-](C(=O)O)N(C)C | 365.5 |
| mercapto | C=CCNC(S)C(=O)O | C=CCN[C-](S)C(=O)O | 355.4 |
| nitro | C=CCNC(C(=O)O)[N+](=O)[O-] | C=CCN[C-](C(=O)O)[N+](=O)[O-] | 335.7 |